Reaction enthalpies from bond strengths, calculated (gas phase, 298.15 K, bond dissociation enthalpies in kJ/mol, ±2 kJ/mol)

CC(=O)CCO[N+](=O)[O-] + BrBr -> CC(=O)CBr + O=[N+]([O-])OCBr; broken C-C in CC(=O)CCO[N+](=O)[O-] 353.2, Br-Br in BrBr 192.5; formed C-Br in CC(=O)CBr 261.6, C-Br in O=[N+]([O-])OCBr 282.8; ΔH 545.7 - 544.4 = 1.3 kJ/mol